# Calculated conformers (gas phase, atoms numbered as in the SMILES, hydrogens last, ±0.1 kcal/mol)

## CC(=O)N[C@@H]1C[C@@H](P(C)C)CC[C@@H](C=O)C[C@H]1N

conformer: shape | energy above the lowest (kcal/mol)
1: C1-C2-N4-C5 -171°; C2-N4-C5-C6 -73°; C6-C7-P8-C9 -52°; C12-C13-C14-O15 1°; C16-C17-N18-H42 61° | 0.00
2: C1-C2-N4-C5 -168°; C2-N4-C5-C6 -73°; C6-C7-P8-C9 50°; C12-C13-C14-O15 -130°; C16-C17-N18-H42 -57° | 1.02
3: C1-C2-N4-C5 -169°; C2-N4-C5-C6 -132°; C6-C7-P8-C9 -65°; C12-C13-C14-O15 3°; C16-C17-N18-H42 -47° | 1.22
4: C1-C2-N4-C5 179°; C2-N4-C5-C6 82°; C6-C7-P8-C9 -68°; C12-C13-C14-O15 -122°; C16-C17-N18-H42 -177° | 1.32
5: C1-C2-N4-C5 178°; C2-N4-C5-C6 -144°; C6-C7-P8-C9 -169°; C12-C13-C14-O15 -7°; C16-C17-N18-H42 -161° | 2.81

## CC(=O)N[C@@H]1C[C@@H](P(C)C)CC[C@H](C=O)C[C@H]1N

1: C1-C2-N4-C5 172°; C2-N4-C5-C6 -154°; C6-C7-P8-C9 79°; C12-C13-C14-O15 -141°; C16-C17-N18-H42 -50° | 0.00
2: C1-C2-N4-C5 172°; C2-N4-C5-C6 -135°; C6-C7-P8-C9 74°; C12-C13-C14-O15 124°; C16-C17-N18-H42 -171° | 1.48
3: C1-C2-N4-C5 -176°; C2-N4-C5-C6 -154°; C6-C7-P8-C9 85°; C12-C13-C14-O15 -1°; C16-C17-N18-H42 51° | 1.73
4: C1-C2-N4-C5 -179°; C2-N4-C5-C6 80°; C6-C7-P8-C9 -56°; C12-C13-C14-O15 127°; C16-C17-N18-H42 -51° | 2.61
5: C1-C2-N4-C5 -12°; C2-N4-C5-C6 -112°; C6-C7-P8-C9 -172°; C12-C13-C14-O15 5°; C16-C17-N18-H42 -58° | 2.64

## CC(=O)N[C@@H]1C[C@H](P(C)C)CC[C@@H](C=O)C[C@@H]1N

1: C1-C2-N4-C5 177°; C2-N4-C5-C6 -69°; C6-C7-P8-C9 66°; C12-C13-C14-O15 139°; C16-C17-N18-H42 -50° | 0.00
2: C1-C2-N4-C5 -169°; C2-N4-C5-C6 -74°; C6-C7-P8-C9 67°; C12-C13-C14-O15 123°; C16-C17-N18-H42 173° | 1.60
3: C1-C2-N4-C5 -171°; C2-N4-C5-C6 -75°; C6-C7-P8-C9 164°; C12-C13-C14-O15 -6°; C16-C17-N18-H42 60° | 2.96
4: C1-C2-N4-C5 177°; C2-N4-C5-C6 -149°; C6-C7-P8-C9 72°; C12-C13-C14-O15 123°; C16-C17-N18-H42 50° | 3.08
5: C1-C2-N4-C5 -177°; C2-N4-C5-C6 50°; C6-C7-P8-C9 54°; C12-C13-C14-O15 123°; C16-C17-N18-H42 64° | 3.58

## CC(=O)N[C@@H]1C[C@@H](S(=O)(=O)N[C@@H]2NCC[C@@H]2C(=O)O)OC[C@@H]1O

1: C1-C2-N4-C5 178°; C2-N4-C5-C6 -55°; C6-C7-S8-O9 63°; C7-S8-N11-C12 -110°; S8-N11-C12-N13 -163°; hydrogen bond N4-H···O23 2.03 Å; hydrogen bond O19-H···O3 1.77 Å; hydrogen bond O23-H···O20 2.21 Å | 0.00
2: C1-C2-N4-C5 177°; C2-N4-C5-C6 -82°; C6-C7-S8-O9 -66°; C7-S8-N11-C12 72°; S8-N11-C12-N13 -77°; N4 on C5 equatorial; S8 on C7 axial; O23 on C22 axial; hydrogen bond N11-H···O18 2.18 Å | 0.36
3: C1-C2-N4-C5 177°; C2-N4-C5-C6 -78°; C6-C7-S8-O9 -64°; C7-S8-N11-C12 95°; S8-N11-C12-N13 -157°; N4 on C5 equatorial; S8 on C7 axial; O23 on C22 axial; hydrogen bond N11-H···O18 2.13 Å | 2.56
4: C1-C2-N4-C5 -173°; C2-N4-C5-C6 -155°; C6-C7-S8-O9 -61°; C7-S8-N11-C12 -99°; S8-N11-C12-N13 -77°; N4 on C5 equatorial; S8 on C7 axial; O23 on C22 axial | 3.03
5: C1-C2-N4-C5 -172°; C2-N4-C5-C6 -151°; C6-C7-S8-O9 70°; C7-S8-N11-C12 75°; S8-N11-C12-N13 -156°; N4 on C5 equatorial; S8 on C7 axial; O23 on C22 axial | 3.68